## Conformers (computed, isolated molecules, atoms numbered as in the SMILES, hydrogens last, machine-learned potential, ±0.1 kcal/mol)

### C=C(C)N1C[C@H]1C

conformer	shape	energy above the lowest (kcal/mol)
1	C1-C2-N4-C5 -38°	0.00
2	C1-C2-N4-C5 35°	1.42
3	C1-C2-N4-C5 34°	4.74

### C=C(C)N1C[C@H]1C(=O)O

conformer	shape	energy above the lowest (kcal/mol)
1	C1-C2-N4-C5 -38°; C5-C6-C7-O8 -119°; C6-C7-O9-H18 7°	0.00
2	C1-C2-N4-C5 109°; C5-C6-C7-O8 -117°; C6-C7-O9-H18 6°	0.41
3	C1-C2-N4-C5 -39°; C5-C6-C7-O8 26°; C6-C7-O9-H18 179°	1.31
4	C1-C2-N4-C5 109°; C5-C6-C7-O8 25°; C6-C7-O9-H18 179°	1.65
5	C1-C2-N4-C5 -123°; C5-C6-C7-O8 -118°; C6-C7-O9-H18 7°	4.12

### C=C(C)N1C[C@H]1N

conformer	shape	energy above the lowest (kcal/mol)
1	C1-C2-N4-C5 -36°; C5-C6-N7-H16 34°	0.00
2	C1-C2-N4-C5 111°; C5-C6-N7-H16 154°	0.59
3	C1-C2-N4-C5 33°; C5-C6-N7-H16 -95°	2.92